Effects of one substituent (calculated, gas phase, 298.15 K, machine-learned potential, ±2 kJ/mol)

Bond dissociation enthalpy:

substituent: molecule | product | bond dissociation enthalpy (kJ/mol)
- methylsulfinyl: CS(=O)C1C=CC=CC=C1 | CS(=O)C1C=[C]C=CC=C1 + [H] | 448
- fluoromethyl: FCC1C=CC=CC=C1 | FCC1C=[C]C=CC=C1 + [H] | 450
- 2-hydroxyethyl: OCCC1C=CC=CC=C1 | OCCC1C=[C]C=CC=C1 + [H] | 448
- acetamido: CC(=O)NC1C=CC=CC=C1 | CC(=O)NC1C=[C]C=CC=C1 + [H] | 448
- bromo: BrC1C=CC=CC=C1 | BrC1C=[C]C=CC=C1 + [H] | 451
- carboxymethyl: O=C(O)CC1C=CC=CC=C1 | O=C(O)CC1C=[C]C=CC=C1 + [H] | 447
- allyl: C=CCC1C=CC=CC=C1 | C=CCC1C=[C]C=CC=C1 + [H] | 449
- aminomethyl: NCC1C=CC=CC=C1 | NCC1C=[C]C=CC=C1 + [H] | 448
- chloromethyl: ClCC1C=CC=CC=C1 | ClCC1C=[C]C=CC=C1 + [H] | 450
- acetyl: CC(=O)C1C=CC=CC=C1 | CC(=O)C1C=[C]C=CC=C1 + [H] | 449
- nitro: O=[N+]([O-])C1C=CC=CC=C1 | O=[N+]([O-])C1C=[C]C=CC=C1 + [H] | 452
- cyclopropyl: C1=CC=CC(C2CC2)C=C1 | [C]1=CC(C2CC2)C=CC=C1 + [H] | 449
- propargyl: C#CCC1C=CC=CC=C1 | C#CCC1C=[C]C=CC=C1 + [H] | 449
- isopropenyl: C=C(C)C1C=CC=CC=C1 | C=C(C)C1C=[C]C=CC=C1 + [H] | 445
- methoxy: COC1C=CC=CC=C1 | COC1C=[C]C=CC=C1 + [H] | 451
- methoxycarbonyl: COC(=O)C1C=CC=CC=C1 | COC(=O)C1C=[C]C=CC=C1 + [H] | 450
- isopropyl: CC(C)C1C=CC=CC=C1 | CC(C)C1C=[C]C=CC=C1 + [H] | 448
- carboxy: O=C(O)C1C=CC=CC=C1 | O=C(O)C1C=[C]C=CC=C1 + [H] | 451
- 4-(trifluoromethyl)phenyl: FC(F)(F)c1ccc(C2C=CC=CC=C2)cc1 | FC(F)(F)c1ccc(C2C=[C]C=CC=C2)cc1 + [H] | 438
- formyl: O=CC1C=CC=CC=C1 | O=CC1C=[C]C=CC=C1 + [H] | 449

Deprotonation enthalpy:

substituent: molecule | product | deprotonation enthalpy (kJ/mol)
- carbamoyl: NC(=O)CC#CCCc1ccccc1 | NC(=O)[CH-]C#CCCc1ccccc1 | 1493
- carboxy: O=C(O)CC#CCCc1ccccc1 | O=C(O)[CH-]C#CCCc1ccccc1 | 1461
- cyano: N#CCC#CCCc1ccccc1 | N#C[CH-]C#CCCc1ccccc1 | 1468
- nitro: O=[N+]([O-])CC#CCCc1ccccc1 | O=[N+]([O-])[CH-]C#CCCc1ccccc1 | 1418
- methylsulfonyl: CS(=O)(=O)CC#CCCc1ccccc1 | CS(=O)(=O)[CH-]C#CCCc1ccccc1 | 1470
- formyl: O=CCC#CCCc1ccccc1 | O=C[CH-]C#CCCc1ccccc1 | 1447
- acetyl: CC(=O)CC#CCCc1ccccc1 | CC(=O)[CH-]C#CCCc1ccccc1 | 1468
- methoxycarbonyl: COC(=O)CC#CCCc1ccccc1 | COC(=O)[CH-]C#CCCc1ccccc1 | 1473

Proton affinity:

substituent: molecule | product | proton affinity (kJ/mol)
- dihydroxyboryl: CC(C)(C)C(N)(O)CB(O)O | CC(C)(C)C([NH3+])(O)CB(O)O | 946
- dimethylamino: CN(C)CC(N)(O)C(C)(C)C | CN(C)CC([NH3+])(O)C(C)(C)C | 962
- H: CC(C)(C)C(C)(N)O | CC(C)(C)C(C)([NH3+])O | 927
- fluoromethyl: CC(C)(C)C(N)(O)CCF | CC(C)(C)C([NH3+])(O)CCF | 939
- 4-pyridyl: CC(C)(C)C(N)(O)Cc1ccncc1 | CC(C)(C)C([NH3+])(O)Cc1ccncc1 | 926
- benzyl: CC(C)(C)C(N)(O)CCc1ccccc1 | CC(C)(C)C([NH3+])(O)CCc1ccccc1 | 964